Computed effects of one substituent (gas phase, 298.15 K, ±0.5 kcal/mol)

**Bond dissociation enthalpy**

{"substituent": "fluoro", "molecule": "C#CN1CCOC(F)C1", "product": "C#CN1[CH]COC(F)C1 + [H]", "bond_dissociation_enthalpy_kcal_per_mol": 94.5}
{"substituent": "dimethylamino", "molecule": "C#CN1CCOC(N(C)C)C1", "product": "C#CN1[CH]COC(N(C)C)C1 + [H]", "bond_dissociation_enthalpy_kcal_per_mol": 94.5}
{"substituent": "methoxy", "molecule": "C#CN1CCOC(OC)C1", "product": "C#CN1[CH]COC(OC)C1 + [H]", "bond_dissociation_enthalpy_kcal_per_mol": 94.2}
{"substituent": "carboxy", "molecule": "C#CN1CCOC(C(=O)O)C1", "product": "C#CN1[CH]COC(C(=O)O)C1 + [H]", "bond_dissociation_enthalpy_kcal_per_mol": 94.5}
{"substituent": "benzyl", "molecule": "C#CN1CCOC(Cc2ccccc2)C1", "product": "C#CN1[CH]COC(Cc2ccccc2)C1 + [H]", "bond_dissociation_enthalpy_kcal_per_mol": 94.4}
{"substituent": "acetoxy", "molecule": "C#CN1CCOC(OC(C)=O)C1", "product": "C#CN1[CH]COC(OC(C)=O)C1 + [H]", "bond_dissociation_enthalpy_kcal_per_mol": 94.5}
{"substituent": "vinyl", "molecule": "C#CN1CCOC(C=C)C1", "product": "C#CN1[CH]COC(C=C)C1 + [H]", "bond_dissociation_enthalpy_kcal_per_mol": 94.5}
{"substituent": "ethynyl", "molecule": "C#CC1CN(C#C)CCO1", "product": "C#CC1CN(C#C)[CH]CO1 + [H]", "bond_dissociation_enthalpy_kcal_per_mol": 94.7}

**Deprotonation enthalpy**

{"substituent": "H", "molecule": "CC(C#N)CC=O", "product": "C[C-](C#N)CC=O", "deprotonation_enthalpy_kcal_per_mol": 364.2}
{"substituent": "phenyl", "molecule": "N#CC(CC=O)Cc1ccccc1", "product": "N#C[C-](CC=O)Cc1ccccc1", "deprotonation_enthalpy_kcal_per_mol": 359.1}
{"substituent": "acetamido", "molecule": "CC(=O)NCC(C#N)CC=O", "product": "CC(=O)NC[C-](C#N)CC=O", "deprotonation_enthalpy_kcal_per_mol": 358.9}
{"substituent": "methoxycarbonyl", "molecule": "COC(=O)CC(C#N)CC=O", "product": "COC(=O)C[C-](C#N)CC=O", "deprotonation_enthalpy_kcal_per_mol": 357.4}
{"substituent": "4-methylphenyl", "molecule": "Cc1ccc(CC(C#N)CC=O)cc1", "product": "Cc1ccc(C[C-](C#N)CC=O)cc1", "deprotonation_enthalpy_kcal_per_mol": 359.9}
{"substituent": "tert-butyl", "molecule": "CC(C)(C)CC(C#N)CC=O", "product": "CC(C)(C)C[C-](C#N)CC=O", "deprotonation_enthalpy_kcal_per_mol": 359.7}

**Proton affinity**

{"substituent": "acetamido", "molecule": "COC(=O)CNC(=O)OCNC(C)=O", "product": "COC(=O)CNC(=[OH+])OCNC(C)=O", "proton_affinity_kcal_per_mol": 221.0}
{"substituent": "carbamoyl", "molecule": "COC(=O)CNC(=O)OCC(N)=O", "product": "COC(=O)CNC(=[OH+])OCC(N)=O", "proton_affinity_kcal_per_mol": 217.5}
{"substituent": "amino", "molecule": "COC(=O)CNC(=O)OCN", "product": "COC(=O)CNC(=[OH+])OCN", "proton_affinity_kcal_per_mol": 214.9}
{"substituent": "vinyl", "molecule": "C=CCOC(=O)NCC(=O)OC", "product": "C=CCOC(=[OH+])NCC(=O)OC", "proton_affinity_kcal_per_mol": 215.5}
{"substituent": "cyclopropyl", "molecule": "COC(=O)CNC(=O)OCC1CC1", "product": "COC(=O)CNC(=[OH+])OCC1CC1", "proton_affinity_kcal_per_mol": 217.0}
{"substituent": "nitro", "molecule": "COC(=O)CNC(=O)OC[N+](=O)[O-]", "product": "COC(=O)CNC(=[OH+])OC[N+](=O)[O-]", "proton_affinity_kcal_per_mol": 204.5}
{"substituent": "methoxycarbonyl", "molecule": "COC(=O)CNC(=O)OCC(=O)OC", "product": "COC(=O)CNC(=[OH+])OCC(=O)OC", "proton_affinity_kcal_per_mol": 215.7}
{"substituent": "hydroxymethyl", "molecule": "COC(=O)CNC(=O)OCCO", "product": "COC(=O)CNC(=[OH+])OCCO", "proton_affinity_kcal_per_mol": 218.3}